## Computed conformers (gas phase, atoms numbered as in the SMILES, hydrogens last, machine-learned potential, ±0.4 kJ/mol)

### O/N=C(\CCCl)[C@H]1CO1

| conformer | shape | ΔE (kJ/mol) |
| --- | --- | --- |
| 1 | H10-O1-N2-C3 -178°; N2-C3-C4-C5 -69°; C3-C4-C5-Cl6 -63°; N2-C3-C7-C8 153° | 0.00 |
| 2 | H10-O1-N2-C3 179°; N2-C3-C4-C5 79°; C3-C4-C5-Cl6 179°; N2-C3-C7-C8 146° | 0.58 |
| 3 | H10-O1-N2-C3 -178°; N2-C3-C4-C5 -83°; C3-C4-C5-Cl6 -178°; N2-C3-C7-C8 37° | 9.17 |
| 4 | H10-O1-N2-C3 -178°; N2-C3-C4-C5 160°; C3-C4-C5-Cl6 -67°; N2-C3-C7-C8 43° | 9.94 |

### O/N=C(/CCCl)Cc1ccccc1

| conformer | shape | ΔE (kJ/mol) |
| --- | --- | --- |
| 1 | H14-O1-N2-C3 -178°; N2-C3-C4-C5 5°; C3-C4-C5-Cl6 -180°; N2-C3-C7-C8 -100°; C3-C7-C8-C9 -113° | 0.00 |
| 2 | H14-O1-N2-C3 -178°; N2-C3-C4-C5 -132°; C3-C4-C5-Cl6 58°; N2-C3-C7-C8 -125°; C3-C7-C8-C9 57° | 1.55 |
| 3 | H14-O1-N2-C3 -178°; N2-C3-C4-C5 -133°; C3-C4-C5-Cl6 58°; N2-C3-C7-C8 -116°; C3-C7-C8-C9 59° | 1.72 |
| 4 | H14-O1-N2-C3 178°; N2-C3-C4-C5 -82°; C3-C4-C5-Cl6 -178°; N2-C3-C7-C8 110°; C3-C7-C8-C9 -72° | 1.95 |
| 5 | H14-O1-N2-C3 -178°; N2-C3-C4-C5 -79°; C3-C4-C5-Cl6 -64°; N2-C3-C7-C8 -105°; C3-C7-C8-C9 -115° | 3.36 |

### O/N=C(\CCCl)Cc1ccccc1

| conformer | shape | ΔE (kJ/mol) |
| --- | --- | --- |
| 1 | H14-O1-N2-C3 178°; N2-C3-C4-C5 78°; C3-C4-C5-Cl6 179°; N2-C3-C7-C8 -117°; C3-C7-C8-C9 -103° | 0.00 |
| 2 | H14-O1-N2-C3 -179°; N2-C3-C4-C5 -75°; C3-C4-C5-Cl6 -64°; N2-C3-C7-C8 -116°; C3-C7-C8-C9 -113° | 0.89 |
| 3 | H14-O1-N2-C3 -179°; N2-C3-C4-C5 -79°; C3-C4-C5-Cl6 -178°; N2-C3-C7-C8 -116°; C3-C7-C8-C9 59° | 3.79 |
| 4 | H14-O1-N2-C3 177°; N2-C3-C4-C5 -154°; C3-C4-C5-Cl6 64°; N2-C3-C7-C8 -115°; C3-C7-C8-C9 -130° | 4.26 |
| 5 | H14-O1-N2-C3 -178°; N2-C3-C4-C5 -64°; C3-C4-C5-Cl6 -66°; N2-C3-C7-C8 118°; C3-C7-C8-C9 -75° | 9.05 |

### O/N=C(/CCCl)OC(F)(F)F

| conformer | shape | ΔE (kJ/mol) |
| --- | --- | --- |
| 1 | H12-O1-N2-C3 179°; N2-C3-C4-C5 2°; C3-C4-C5-Cl6 179°; N2-C3-O7-C8 -148°; C3-O7-C8-F9 169° | 0.00 |
| 2 | H12-O1-N2-C3 -179°; N2-C3-C4-C5 -122°; C3-C4-C5-Cl6 62°; N2-C3-O7-C8 -118°; C3-O7-C8-F9 165° | 0.80 |
| 3 | H12-O1-N2-C3 179°; N2-C3-C4-C5 -107°; C3-C4-C5-Cl6 -180°; N2-C3-O7-C8 -136°; C3-O7-C8-F9 164° | 0.90 |
| 4 | H12-O1-N2-C3 179°; N2-C3-C4-C5 -89°; C3-C4-C5-Cl6 178°; N2-C3-O7-C8 125°; C3-O7-C8-F9 71° | 6.03 |

### O/N=C(\CCCl)OC(F)(F)F

| conformer | shape | ΔE (kJ/mol) |
| --- | --- | --- |
| 1 | H12-O1-N2-C3 -178°; N2-C3-C4-C5 -83°; C3-C4-C5-Cl6 -180°; N2-C3-O7-C8 3°; C3-O7-C8-F9 60° | 0.00 |
| 2 | H12-O1-N2-C3 -177°; N2-C3-C4-C5 127°; C3-C4-C5-Cl6 -61°; N2-C3-O7-C8 -4°; C3-O7-C8-F9 -59° | 0.54 |
| 3 | H12-O1-N2-C3 -178°; N2-C3-C4-C5 -74°; C3-C4-C5-Cl6 -62°; N2-C3-O7-C8 4°; C3-O7-C8-F9 60° | 0.85 |
| 4 | H12-O1-N2-C3 -180°; N2-C3-C4-C5 180°; C3-C4-C5-Cl6 -179°; N2-C3-O7-C8 0°; C3-O7-C8-F9 -62° | 4.79 |
| 5 | H12-O1-N2-C3 179°; N2-C3-C4-C5 106°; C3-C4-C5-Cl6 179°; N2-C3-O7-C8 129°; C3-O7-C8-F9 -162° | 8.32 |

### O/N=C(/CCCl)Oc1ccccc1

| conformer | shape | ΔE (kJ/mol) |
| --- | --- | --- |
| 1 | H14-O1-N2-C3 -180°; N2-C3-C4-C5 -122°; C3-C4-C5-Cl6 70°; N2-C3-O7-C8 55°; C3-O7-C8-C9 -157° | 0.00 |
| 2 | H14-O1-N2-C3 179°; N2-C3-C4-C5 -115°; C3-C4-C5-Cl6 -180°; N2-C3-O7-C8 -141°; C3-O7-C8-C9 46° | 3.55 |
| 3 | H14-O1-N2-C3 177°; N2-C3-C4-C5 124°; C3-C4-C5-Cl6 -63°; N2-C3-O7-C8 60°; C3-O7-C8-C9 -165° | 4.62 |